## Enthalpies of isomers (computed, isolated molecules, 298.15 K)

### C14H14N2O (±0.03 eV)

isomer,ΔH relative to the lowest isomer listed (eV)
N#Cc1ccc([C@@H]2NC(=O)[C@H]2C2CCC2)cc1,0.735
N#Cc1ccc([C@@](O)(C#N)CC2CCC2)cc1,0.950
C#CCCN(C)C(=O)Cc1ccc(C#N)cc1,1.336
N=C(Cc1ccccc1)OCc1ccncc1,0.000

### C15H26N2O2 (±0.013 eV)

isomer,ΔH relative to the lowest isomer listed (eV)
C(=C/N1CCCN1)/[C@@H]1CCO[C@H]2CCCOCC[C@H]12,0.098
C(=C/N1CCCN1)/[C@@H]1CCO[C@@H]2CCCOCC[C@@H]12,0.056
C(=C/N1CCCN1)/[C@@H]1CCO[C@@H]2CCCOCC[C@H]12,0.068
C(=C/N1CCCN1)/[C@@H]1CCO[C@H]2CCCOCC[C@@H]12,0.000

### C11H16N8O2 (±0.013 eV)

isomer,ΔH relative to the lowest isomer listed (eV)
CN(C)c1[nH]nc2c1[C@@H](/N=N/c1cnco1)CN[C@]2(N)O,0.035
CN(C)c1[nH]nc2c1[C@@H](/N=N/c1cnco1)CN[C@@]2(N)O,0.000

### C8H13F3O3Si (±0.03 eV)

isomer,ΔH relative to the lowest isomer listed (eV)
C[Si](C)(C)/C(O)=C/C(=O)COC(F)(F)F,0.387
C[Si](C)(C)/C=C/C(=O)OCOC(F)(F)F,0.372
C[Si](C)(C)C(=O)CCC(=O)OC(F)(F)F,0.000